A distorted molecule: calculated positions (Å) and forces (kcal/mol/Å, ±0.2); atoms in the order of the SMILES, hydrogens last

# CN(C=O)Cc1ccc(Cl)cc1

Energy above the relaxed shape: 8.9 kcal/mol

atom x y z Fx Fy Fz
C1 -0.508 -0.699 -2.378 -0.4 0.3 -0.2
N2 -1.298 -0.869 -1.182 0.5 -0.5 0.6
C3 -2.579 -0.439 -1.105 -0.4 0.2 -1.4
O4 -3.261 -0.441 -0.098 -0.2 0.0 0.6
C5 -0.630 -1.354 0.014 -1.2 0.8 0.2
C6 0.261 -0.308 0.635 -7.4 -6.0 -4.1
C7 1.644 -0.446 0.638 -46.8 -27.3 -16.6
C8 2.354 0.543 1.198 157.4 -16.4 0.2
C9 1.873 1.659 1.752 -39.2 38.6 17.9
Cl10 2.876 2.886 2.450 0.5 -5.5 -2.8
C11 0.492 1.822 1.759 -5.9 7.7 3.6
C12 -0.307 0.836 1.199 -0.9 0.0 0.3
H13 -0.093 -1.654 -2.700 0.1 -0.2 -0.1
H14 -1.139 -0.307 -3.172 0.1 0.0 0.0
H15 0.313 -0.001 -2.206 0.1 0.1 0.0
H16 -2.960 -0.084 -2.075 0.2 -0.1 0.4
H17 -0.043 -2.234 -0.252 0.0 -0.2 -0.1
H18 -1.412 -1.649 0.711 -0.1 -0.3 -0.1
H19 2.097 -1.329 0.204 2.9 3.3 1.9
H20 3.535 0.427 1.203 -58.1 5.9 -0.1
H21 0.059 2.707 2.202 -1.4 -0.4 -0.3
H22 -1.384 0.946 1.202 0.2 0.0 0.0